A relaxed molecule, calculated positions (Å). Atoms in the order of the SMILES, hydrogens last

CO[C@@H]1C(=O)NC(=O)[C@H]1[Si](C)(C)C

Bonds of each atom but hydrogen, with their lengths:
C1: O2 1.43, H14 1.08, H15 1.10, H16 1.08
O2: C1 1.43, C3 1.41
C3: O2 1.41, C4 1.53, C9 1.52, H17 1.10
C4: C3 1.53, O5 1.21, N6 1.38
O5: C4 1.21
N6: C4 1.38, C7 1.39, H18 1.00
C7: N6 1.39, O8 1.21, C9 1.51
O8: C7 1.21
C9: C3 1.52, C7 1.51, Si10 1.91, H19 1.09
Si10: C9 1.91, C11 1.86, C12 1.86, C13 1.86
C11: Si10 1.86, H20 1.09, H21 1.10, H22 1.09
C12: Si10 1.86, H23 1.10, H24 1.09, H25 1.08
C13: Si10 1.86, H26 1.09, H27 1.09, H28 1.09

Double bonds: C4=O5, C7=O8

Positions:
C1 -0.74 1.87 3.06
O2 -0.49 0.60 2.45
C3 -0.61 0.63 1.05
C4 -2.09 0.68 0.65
O5 -2.84 1.62 0.74
N6 -2.43 -0.58 0.20
C7 -1.37 -1.47 0.14
O8 -1.47 -2.63 -0.19
C9 -0.12 -0.70 0.49
Si10 0.99 -0.53 -1.05
C11 2.44 0.54 -0.58
C12 1.56 -2.22 -1.57
C13 -0.02 0.28 -2.39
H14 -1.77 2.18 2.92
H15 -0.07 2.63 2.64
H16 -0.53 1.74 4.11
H17 -0.10 1.51 0.64
H18 -3.37 -0.84 -0.04
H19 0.44 -1.25 1.25
H20 3.15 0.61 -1.41
H21 2.98 0.13 0.28
H22 2.14 1.56 -0.32
H23 0.70 -2.88 -1.75
H24 2.15 -2.17 -2.49
H25 2.17 -2.68 -0.80
H26 0.58 0.45 -3.28
H27 -0.41 1.25 -2.07
H28 -0.87 -0.34 -2.67